# Conformers, computed (isolated molecules, atoms numbered as in the SMILES, hydrogens last, from a machine-learned potential, ±0.1 kcal/mol)

## NC(=O)/C=C\c1cccc(CC(=O)O)c1

conformer: shape, ΔE (kcal/mol)
1: H16-N1-C2-O3 -20°; N1-C2-C4-C5 -56°; C4-C5-C6-C7 145°; C9-C10-C11-C12 -111°; C10-C11-C12-O13 -8°, 0.00
2: H16-N1-C2-O3 -174°; N1-C2-C4-C5 -44°; C4-C5-C6-C7 -65°; C9-C10-C11-C12 102°; C10-C11-C12-O13 7°, 1.84
3: H16-N1-C2-O3 -168°; N1-C2-C4-C5 -48°; C4-C5-C6-C7 -42°; C9-C10-C11-C12 78°; C10-C11-C12-O13 -90°, 2.11
4: H16-N1-C2-O3 -168°; N1-C2-C4-C5 -53°; C4-C5-C6-C7 -40°; C9-C10-C11-C12 -97°; C10-C11-C12-O13 -92°, 2.13
5: H16-N1-C2-O3 11°; N1-C2-C4-C5 53°; C4-C5-C6-C7 -141°; C9-C10-C11-C12 -65°; C10-C11-C12-O13 15°, 2.19

## Brc1cccc(C2CC2)n1

1: C5-C6-C7-C8 148°, 0.00
2: C5-C6-C7-C8 -35°, 1.99

## CC(C)(C)CSSCB(O)O

1: C1-C2-C5-S6 -180°; C2-C5-S6-S7 -95°; C5-S6-S7-C8 -87°; S6-S7-C8-B9 -64°; S7-C8-B9-O10 -24°, 0.00
2: C1-C2-C5-S6 65°; C2-C5-S6-S7 -167°; C5-S6-S7-C8 84°; S6-S7-C8-B9 64°; S7-C8-B9-O10 -157°, 0.30
3: C1-C2-C5-S6 178°; C2-C5-S6-S7 174°; C5-S6-S7-C8 -80°; S6-S7-C8-B9 -64°; S7-C8-B9-O10 50°, 3.20
4: C1-C2-C5-S6 177°; C2-C5-S6-S7 169°; C5-S6-S7-C8 -80°; S6-S7-C8-B9 -64°; S7-C8-B9-O10 51°, 3.22
5: C1-C2-C5-S6 -61°; C2-C5-S6-S7 -94°; C5-S6-S7-C8 -86°; S6-S7-C8-B9 -175°; S7-C8-B9-O10 172°, 5.64

## CS(=O)(=O)[C@H]1CCC[C@H]1/N=N/c1ccccc1

1: C1-S2-C5-C6 -172°; C8-C9-N10-N11 -130°; N10-N11-C12-C13 27°, 0.00
2: C1-S2-C5-C6 172°; C8-C9-N10-N11 -117°; N10-N11-C12-C13 164°, 0.52
3: C1-S2-C5-C6 -58°; C8-C9-N10-N11 -115°; N10-N11-C12-C13 169°, 0.96
4: C1-S2-C5-C6 -54°; C8-C9-N10-N11 10°; N10-N11-C12-C13 -166°, 1.52

## C#C[C@H]1N[C@H]1C(=O)O

1: N4-C5-C6-O7 8°; C5-C6-O8-H13 -180°, 0.00
2: N4-C5-C6-O7 -171°; C5-C6-O8-H13 177°, 1.66
3: N4-C5-C6-O7 -177°; C5-C6-O8-H13 -2°; hydrogen bond O8-H···N4 2.03 Å, 1.88
4: N4-C5-C6-O7 -169°; C5-C6-O8-H13 177°, 4.41
5: N4-C5-C6-O7 5°; C5-C6-O8-H13 -3°, 4.95

## C#C[C@H]1N[C@@H]1C(=O)O

1: N4-C5-C6-O7 -20°; C5-C6-O8-H13 179°, 0.00
2: N4-C5-C6-O7 176°; C5-C6-O8-H13 7°; hydrogen bond O8-H···N4 1.99 Å, 1.23
3: N4-C5-C6-O7 156°; C5-C6-O8-H13 -179°, 1.77
4: N4-C5-C6-O7 -41°; C5-C6-O8-H13 179°, 2.27
5: N4-C5-C6-O7 145°; C5-C6-O8-H13 -180°, 2.36